## Bond lengths and angles, computed (gas phase, atoms numbered as in the SMILES, hydrogens last)

### CO[C@H]1[C@H](F)C[C@H]1C#N

bond	length (Å)
C1-O2	1.416
O2-C3	1.381
C3-C4	1.519
C4-F5	1.371
C4-C6	1.531
C6-C7	1.555
C7-C8	1.454
C8#N9	1.157
C7-C3	1.572

angle	value (degrees)
C1-O2-C3	112.2
O2-C3-C4	115.7
O2-C3-C7	120.1
C4-C3-C7	87.9
C3-C4-F5	116.7
C3-C4-C6	89.6
F5-C4-C6	116.7
C4-C6-C7	88.1
C6-C7-C8	113.2
C6-C7-C3	86.8
C8-C7-C3	112.7
C7-C8-N9	179.7

### CO[C@@H]1[C@@H](C#N)C[C@H]1F

bond	length (Å)
C1-O2	1.418
O2-C3	1.384
C3-C4	1.562
C4-C5	1.450
C5#N6	1.157
C4-C7	1.552
C7-C8	1.531
C8-F9	1.369
C8-C3	1.520

angle	value (degrees)
C1-O2-C3	112.1
O2-C3-C4	119.2
O2-C3-C8	115.9
C4-C3-C8	87.3
C3-C4-C5	118.1
C3-C4-C7	87.2
C5-C4-C7	118.3
C4-C5-N6	178.3
C4-C7-C8	87.2
C7-C8-F9	116.9
C7-C8-C3	89.5
F9-C8-C3	116.8